Calculated isomers (isolated molecules, 298.15 K, from a machine-learned potential, ±1 kJ/mol)

C8H18NO2P

| isomer | relative enthalpy (kJ/mol) |
| --- | --- |
| CO[C@@]1(C)C[C@H](P(C)C)OCN1 | 0 |
| CO[C@@]1(C)C[C@@H](P(C)C)OCN1 | 17 |

C6H8F5NO

| isomer | relative enthalpy (kJ/mol) |
| --- | --- |
| N[C@@]1(C(F)(F)F)CO[C@H](C(F)F)C1 | 0 |
| N[C@@]1(C(F)(F)F)CO[C@@H](C(F)F)C1 | 0 |

C7H5BrN6

| isomer | relative enthalpy (kJ/mol) |
| --- | --- |
| Brc1n[nH]nc1/N=C/c1ccnnc1 | 0 |
| Brc1n[nH]nc1/N=C\c1ccnnc1 | 26 |

C16H25F2N5O

| isomer | relative enthalpy (kJ/mol) |
| --- | --- |
| COCc1n[nH]c(CN[C@@]2(C(F)F)CCCNC2)c1[C@@H](C)CC#N | 0 |
| COCc1n[nH]c(CN[C@@]2(C(F)F)CCCNC2)c1[C@H](C)CC#N | 17 |

C14H22N2O3S

| isomer | relative enthalpy (kJ/mol) |
| --- | --- |
| CCCOc1cc(S[C@@H]2CC[C@@H](NO)C2)c(C)nc1O | 0 |
| CCCOc1cc(S[C@@H]2CC[C@H](NO)C2)c(C)nc1O | 5 |

C10H12ClN

| isomer | relative enthalpy (kJ/mol) |
| --- | --- |
| CC/C=N/Cc1ccc(Cl)cc1 | 0 |
| CC/C=N\Cc1ccc(Cl)cc1 | 16 |

C12H11NO2

| isomer | relative enthalpy (kJ/mol) |
| --- | --- |
| C=C/C=C/C=C/c1ccc([N+](=O)[O-])cc1 | 0 |
| C=C/C=C\C=C\c1ccc([N+](=O)[O-])cc1 | 7 |
| C=C/C=C/C=C\c1ccc([N+](=O)[O-])cc1 | 10 |
| C=C/C=C\C=C/c1ccc([N+](=O)[O-])cc1 | 18 |

C4H7NO3

| isomer | relative enthalpy (kJ/mol) |
| --- | --- |
| COC(=O)/C=[N+](\C)[O-] | 0 |
| COC(=O)/C=[N+](/C)[O-] | 14 |